# Geometry (calculated, gas phase, Å, at the energy minimum)

## CO[C@H]1CCC[C@]2([C@@H](O/C=N/O)c3ccccc3)CCC[C@H](Cl)[C@@H]12, C19H26ClNO3

Rotational constants (GHz): 0.320, 0.178, 0.166

50
CO[C@H]1CCC[C@]2([C@@H](O/C=N/O)c3ccccc3)CCC[C@H](Cl)[C@@H]12
Cl 3.607 -2.192 -1.326
C -3.883 1.615 0.843
N 0.526 3.081 0.269
C 1.928 -1.206 1.198
H 2.918 -1.674 1.186
H 0.746 4.760 1.050
C -0.190 -0.959 -0.279
H -3.948 2.409 -2.445
C -2.269 1.567 -1.413
C 1.282 -1.453 -0.162
H 1.574 2.873 -1.511
H 1.164 -0.131 -2.956
H -2.005 -1.381 0.825
H -0.918 -2.741 0.647
H -4.500 1.646 1.731
H -1.213 -0.566 -2.159
C -0.953 -1.668 0.858
H -0.943 -1.980 2.986
H 1.527 -1.597 3.282
C 1.486 -1.135 -2.679
H -0.183 -2.156 -3.581
C -4.388 2.063 -0.373
C 1.097 -1.840 2.309
H 1.173 -2.925 2.195
H 2.633 -0.077 -1.156
O 1.155 4.349 0.287
H -5.400 2.435 -0.439
H 1.193 -2.543 -0.229
H -2.188 0.826 1.883
H 3.196 1.605 2.305
O 2.097 0.195 1.374
C 2.191 -1.052 -1.324
H 2.902 0.164 3.295
C 3.123 0.521 2.286
H -1.583 -2.123 -1.474
H -0.450 -0.369 2.520
C 0.900 2.455 -0.772
C -3.573 2.045 -1.499
C -0.367 -1.422 2.246
H 2.188 -1.480 -3.435
H 0.558 -3.034 -2.263
O 0.495 1.212 -1.062
C -0.768 -1.418 -1.648
H 4.078 0.098 1.964
H 0.041 0.845 0.893
H -1.635 1.584 -2.289
C 0.263 -2.035 -2.594
C -2.579 1.144 0.925
C -1.761 1.095 -0.204
C -0.345 0.572 -0.084

## CO[C@H]1CCC[C@]2(C)C[C@H](C#N)S[C@](N(C)C)([N+](=O)[O-])[C@H]2C1, C15H25N3O3S

Rotational constants (GHz): 0.369, 0.239, 0.189

47
CO[C@H]1CCC[C@]2(C)C[C@H](C#N)S[C@](N(C)C)([N+](=O)[O-])[C@H]2C1
H 2.888 1.405 1.113
C -0.073 -0.154 1.441
N 2.092 -1.379 -0.002
H -2.816 -2.133 2.191
H -2.557 1.182 0.799
H 0.524 -3.139 3.379
C -1.133 0.716 -0.759
H -0.507 -2.248 1.539
O 3.062 -1.040 0.655
H -0.496 0.779 1.818
C -0.084 -0.213 -0.099
H 0.944 -0.209 1.828
H -1.674 2.763 -1.104
C -2.365 -1.206 1.837
H -2.507 -1.659 -0.284
C -0.277 0.057 -4.452
C 0.549 -2.109 3.746
C -0.863 -1.328 2.024
H 3.255 0.475 -2.437
C 2.135 1.791 0.422
H 0.072 2.499 -1.204
C -0.016 0.336 -3.042
H 2.415 2.802 0.127
H 3.591 2.038 -1.686
N 2.048 0.984 -0.792
H 4.126 0.546 -0.892
O -0.646 -1.430 3.421
H -0.422 -1.223 -0.343
H -3.261 0.860 -0.761
H -2.710 -0.414 2.508
H 1.433 -1.617 3.332
H -0.738 2.540 0.362
H 1.183 1.844 0.930
O 1.654 -2.513 -0.077
C -2.855 -0.899 0.422
H -2.012 1.031 -2.694
N -0.511 -0.168 -5.562
H -3.942 -0.984 0.432
C -2.499 0.510 -0.060
C 1.313 -0.213 -0.774
H -1.752 -0.670 -2.310
C -1.314 0.328 -2.234
C -0.834 2.215 -0.674
S 1.134 -0.942 -2.451
H 0.486 1.302 -2.974
C 3.332 0.999 -1.491
H 0.626 -2.115 4.829

## CO[C@H]1CCC[C@]2(C)C[C@H](C#N)S[C@](N(C)C)([N+](=O)[O-])[C@@H]2C1, C15H25N3O3S

Rotational constants (GHz): 0.336, 0.265, 0.204

47
CO[C@H]1CCC[C@]2(C)C[C@H](C#N)S[C@](N(C)C)([N+](=O)[O-])[C@@H]2C1
H 1.353 2.465 1.999
C 1.140 -1.550 2.090
H -0.319 1.388 3.145
C 0.397 0.738 1.224
H 0.122 3.011 -1.298
H 0.779 0.710 -4.714
N 3.103 -2.820 3.265
H 0.010 2.828 0.948
O -0.484 -2.930 -1.773
C 1.841 2.598 -0.085
S 0.782 -2.448 0.543
C 1.030 0.099 -1.195
H -1.417 -3.593 1.219
H 0.014 -0.578 -3.755
H -2.994 -2.964 1.722
H 1.927 1.167 -2.783
H -2.608 0.343 0.412
C 0.896 2.193 1.044
C -0.063 0.468 -4.060
C -0.081 0.103 -0.122
H 2.008 0.021 -0.727
H -0.908 0.698 -0.516
H -0.993 0.596 -4.606
C 1.047 1.297 -2.140
C -0.598 -1.351 0.043
H -1.531 1.502 1.881
C 1.526 -0.090 1.852
C 1.140 2.643 -1.438
C 2.226 -2.273 2.746
H 1.632 3.349 -2.107
O -0.108 1.351 -2.959
H 2.431 -0.067 1.244
N -1.757 -1.546 0.853
N -0.961 -1.872 -1.393
H 2.197 3.601 0.155
H 2.733 1.968 -0.119
H -2.675 -3.273 0.008
O -1.796 -1.219 -1.995
C -2.229 -2.927 0.949
H -3.532 -0.689 1.500
C -2.909 -0.677 0.606
H 0.259 -1.618 2.729
H 0.966 -0.795 -1.814
H 1.779 0.356 2.816
C -0.724 0.881 2.268
H -1.150 -0.067 2.580
H -3.501 -1.027 -0.244

## CO[C@H]1CCC[C@]2(C)C[C@H](C#N)S[C@@](N(C)C)([N+](=O)[O-])[C@@H]2C1, C15H25N3O3S

Rotational constants (GHz): 0.350, 0.238, 0.202

47
CO[C@H]1CCC[C@]2(C)C[C@H](C#N)S[C@@](N(C)C)([N+](=O)[O-])[C@@H]2C1
C 0.816 -0.807 -0.619
H 0.073 1.373 3.417
O -3.422 1.001 0.905
C -3.174 0.008 -2.108
C -1.886 -1.356 2.085
H 0.006 2.281 1.903
H 0.130 -2.026 1.987
H 3.613 0.880 1.557
N -1.768 -0.002 -1.705
C 2.580 1.075 -0.318
H -0.230 -1.060 3.408
C 2.501 -1.217 -3.106
H 2.341 2.069 1.583
H -3.228 -0.264 -3.160
C -2.340 -2.573 2.755
H -1.197 0.733 -3.544
H 0.336 -1.097 -1.551
H -1.406 1.417 2.480
S -2.235 -1.581 0.313
H -3.748 -0.710 -1.530
H 2.051 -0.966 1.588
C 2.225 -0.257 -0.963
N -2.667 -3.544 3.290
H 3.394 -1.764 -2.786
H 1.635 -1.878 -3.012
C -0.397 -1.135 2.331
N -2.389 1.203 0.293
H -2.493 -0.528 2.448
C -1.028 0.980 -2.498
C -1.555 -0.020 -0.290
C 1.708 0.026 1.892
C -0.089 0.179 0.133
C -0.322 1.370 2.400
O -1.966 2.306 -0.019
H -1.377 2.001 -2.318
C 0.185 0.121 1.667
H 2.973 -1.006 -0.671
C 2.593 1.072 1.218
H 0.147 1.195 -0.177
O 2.348 -0.029 -2.362
H -3.625 1.000 -1.983
H 0.901 -1.727 -0.041
H 3.564 1.358 -0.692
H 0.040 0.924 -2.318
H 1.893 1.829 -0.704
H 1.876 0.076 2.971
H 2.612 -0.930 -4.147

## CO[C@H]1CCC[C@]2(C[C@@H](O)/C=N\O)CCS[C@H]2C1, C13H23NO3S

Rotational constants (GHz): 0.454, 0.289, 0.235

41
CO[C@H]1CCC[C@]2(C[C@@H](O)/C=N\O)CCS[C@H]2C1
H -0.930 -3.261 4.790
C -0.669 0.965 -1.986
H -0.044 -2.558 1.462
C -1.557 -1.502 2.485
N -1.782 -2.125 3.575
H 2.293 -1.912 -1.344
C 1.947 0.281 0.022
C -2.438 2.887 -0.421
H -2.487 3.792 -1.035
H 0.811 -3.651 -2.071
O 0.797 -0.996 2.518
C 0.815 -0.624 -0.483
H 0.867 1.827 1.079
C 1.125 2.537 -0.934
C -0.330 2.318 -1.327
H 1.763 2.333 -1.799
C 0.363 -2.823 -1.527
H -1.617 0.612 -1.579
H -2.921 3.076 0.534
H 2.746 0.239 -0.727
H -2.979 2.088 -0.937
O -0.637 -2.851 3.974
H 2.510 2.223 0.657
S -0.355 -1.641 -2.710
H 0.814 -1.526 3.321
C -0.257 -1.515 1.718
C 0.357 -0.162 -1.882
C 1.604 1.742 0.281
H 1.676 -2.521 0.187
O -1.102 2.536 -0.149
H 2.345 -0.150 0.939
H -0.425 -3.215 -0.885
H -1.247 -1.091 -0.095
H -0.849 1.130 -3.050
C -0.398 -0.678 0.461
H 1.251 0.116 -2.443
H -2.400 -0.922 2.129
H -0.681 0.336 0.748
H 1.228 3.600 -0.711
C 1.389 -2.022 -0.740
H -0.599 3.106 -2.042

## CO[C@H]1CCC[C@]2(C[C@@H](O)/C=N\O)CCS[C@@H]2C1, C13H23NO3S

Rotational constants (GHz): 0.461, 0.301, 0.241

41
CO[C@H]1CCC[C@]2(C[C@@H](O)/C=N\O)CCS[C@@H]2C1
H -1.350 2.092 -2.545
H 2.450 0.238 0.808
H 1.038 3.429 -1.106
H -3.957 -1.387 3.668
O -0.807 2.681 -0.621
H -1.830 -3.636 1.402
H 1.527 -0.775 1.880
C -1.263 -1.447 1.291
H 2.788 -0.920 -1.093
H 2.214 -2.420 -2.854
C 0.268 0.038 -1.259
C 0.856 -0.856 -0.144
C 1.029 1.339 -1.533
H 0.368 -2.701 0.828
H -2.416 3.230 -1.703
C -1.379 2.958 -1.879
S 0.255 -1.016 -2.761
O -3.230 -1.280 3.051
C 0.603 2.524 -0.659
C 1.440 -2.239 -2.113
H -0.866 3.794 -2.368
H 2.107 1.192 -1.427
C 1.993 -1.623 -0.837
H -0.422 1.027 1.394
N -3.004 -2.606 2.619
O -2.123 -0.530 0.632
C 1.428 -0.071 1.049
H 2.421 -2.380 -0.176
H 0.840 1.313 2.578
C -0.181 -1.896 0.327
H -0.678 -2.334 -0.542
H -2.802 -0.282 1.267
C 0.652 1.168 1.513
H -0.770 0.274 -1.032
H 0.921 -3.176 -1.918
H -0.816 -0.973 2.172
C 1.064 2.442 0.784
H 2.154 2.538 0.804
H 0.654 3.309 1.303
H 0.872 1.607 -2.577
C -2.047 -2.643 1.777